A relaxed molecule, calculated positions (pm). Atoms in no particular order

atom x y z
H1 173.5 84.3 28.7
H2 -168.4 42.4 243.6
C3 217.2 -134.4 -99.5
F4 -186.4 299.6 181.0
C5 -175.9 197.5 90.8
C6 -8.2 14.5 112.7
H7 -103.9 -146.8 -93.9
H8 -60.6 -51.0 -234.2
H9 -1.0 -217.0 -219.8
H10 -120.7 235.4 5.2
H11 102.2 -138.9 133.1
O12 35.6 -92.2 184.7
C13 -23.3 -126.1 -164.4
H14 30.9 126.6 -65.8
C15 97.9 -74.7 -92.7
H16 303.1 -94.2 -47.5
C17 -117.7 78.2 155.0
C18 77.1 47.6 -7.0
H19 232.1 -223.3 -159.2
F20 -303.5 172.0 49.0

SMILES: C=C(C)C/C(O)=C\C(F)F